**Conformers (computed, gas phase, atoms numbered as in the SMILES, hydrogens last, from a machine-learned potential, ±0.1 kcal/mol)**

CS(=O)(=O)c1cccc(S(=O)(=O)NCO)c1

| conformer | shape | ΔE (kcal/mol) |
| --- | --- | --- |
| 1 | C1-S2-C5-C6 94°; C8-C9-S10-O11 -32°; C9-S10-N13-C14 93°; S10-N13-C14-O15 73°; N13-C14-O15-H26 -66°; hydrogen bond O15-H···O12 2.21 Å | 0.00 |
| 2 | C1-S2-C5-C6 94°; C8-C9-S10-O11 -160°; C9-S10-N13-C14 93°; S10-N13-C14-O15 73°; N13-C14-O15-H26 -66°; hydrogen bond O15-H···O11 2.20 Å | 0.01 |
| 3 | C1-S2-C5-C6 92°; C8-C9-S10-O11 2°; C9-S10-N13-C14 -90°; S10-N13-C14-O15 -73°; N13-C14-O15-H26 65°; hydrogen bond O15-H···O11 2.19 Å | 0.11 |

OCC(CO)c1ccc(Cl)cc1

| conformer | shape | ΔE (kcal/mol) |
| --- | --- | --- |
| 1 | H13-O1-C2-C3 63°; O1-C2-C3-C4 66°; C2-C3-C4-O5 -58°; C3-C4-O5-H19 41°; C2-C3-C6-C7 98°; hydrogen bond O5-H···O1 1.99 Å | 0.00 |
| 2 | H13-O1-C2-C3 50°; O1-C2-C3-C4 -74°; C2-C3-C4-O5 57°; C3-C4-O5-H19 -177°; C2-C3-C6-C7 -124°; hydrogen bond O1-H···O5 1.98 Å | 0.30 |
| 3 | H13-O1-C2-C3 -75°; O1-C2-C3-C4 44°; C2-C3-C4-O5 47°; C3-C4-O5-H19 172°; C2-C3-C6-C7 -138° | 0.76 |
| 4 | H13-O1-C2-C3 -59°; O1-C2-C3-C4 -176°; C2-C3-C4-O5 61°; C3-C4-O5-H19 179°; C2-C3-C6-C7 62° | 1.33 |
| 5 | H13-O1-C2-C3 -68°; O1-C2-C3-C4 -61°; C2-C3-C4-O5 174°; C3-C4-O5-H19 59°; C2-C3-C6-C7 -122° | 1.40 |

CC(C)(C#N)c1nccnc1F

| conformer | shape | ΔE (kcal/mol) |
| --- | --- | --- |
| 1 | C1-C2-C6-N7 9° | 0.00 |
| 2 | C1-C2-C6-N7 118° | 0.82 |

O=C[C@@H](COc1ccccc1)CC(=O)O

| conformer | shape | ΔE (kcal/mol) |
| --- | --- | --- |
| 1 | O1-C2-C3-C4 -139°; C2-C3-C4-O5 62°; C3-C4-O5-C6 179°; C4-O5-C6-C7 2°; C2-C3-C12-C13 165° | 0.00 |
| 2 | O1-C2-C3-C4 -109°; C2-C3-C4-O5 -170°; C3-C4-O5-C6 -178°; C4-O5-C6-C7 179°; C2-C3-C12-C13 68° | 1.03 |
| 3 | O1-C2-C3-C4 -106°; C2-C3-C4-O5 -60°; C3-C4-O5-C6 -178°; C4-O5-C6-C7 -2°; C2-C3-C12-C13 66° | 1.37 |
| 4 | O1-C2-C3-C4 -150°; C2-C3-C4-O5 -73°; C3-C4-O5-C6 175°; C4-O5-C6-C7 -178°; C2-C3-C12-C13 -63° | 1.38 |
| 5 | O1-C2-C3-C4 17°; C2-C3-C4-O5 72°; C3-C4-O5-C6 -178°; C4-O5-C6-C7 179°; C2-C3-C12-C13 163° | 1.66 |

C=COC/C=C/c1ccccc1

| conformer | shape | ΔE (kcal/mol) |
| --- | --- | --- |
| 1 | C1-C2-O3-C4 1°; C2-O3-C4-C5 180°; O3-C4-C5-C6 125°; C5-C6-C7-C8 167° | 0.00 |
| 2 | C1-C2-O3-C4 0°; C2-O3-C4-C5 -180°; O3-C4-C5-C6 0°; C5-C6-C7-C8 -169° | 0.12 |
| 3 | C1-C2-O3-C4 -1°; C2-O3-C4-C5 77°; O3-C4-C5-C6 -134°; C5-C6-C7-C8 171° | 0.71 |
| 4 | C1-C2-O3-C4 -7°; C2-O3-C4-C5 82°; O3-C4-C5-C6 3°; C5-C6-C7-C8 168° | 0.75 |
| 5 | C1-C2-O3-C4 -1°; C2-O3-C4-C5 81°; O3-C4-C5-C6 121°; C5-C6-C7-C8 -8° | 0.92 |

CC(=O)Cc1cc(=O)[nH]c(=O)[nH]1

| conformer | shape | ΔE (kcal/mol) |
| --- | --- | --- |
| 1 | C1-C2-C4-C5 115°; C2-C4-C5-C6 -126°; hydrogen bond N12-H···O3 2.16 Å | 0.00 |
| 2 | C1-C2-C4-C5 -122°; C2-C4-C5-C6 128°; hydrogen bond N12-H···O3 2.13 Å | 0.02 |
| 3 | C1-C2-C4-C5 80°; C2-C4-C5-C6 21° | 3.25 |
| 4 | C1-C2-C4-C5 76°; C2-C4-C5-C6 42° | 3.34 |